## Proton affinities (computed, isolated molecules, 298.15 K, ±2 kJ/mol)

### C=CC(COC)OC=CCOC

ion formed,atom,proton affinity (kJ/mol)
C=CC(COC)OC=CC[OH+]C,O,884.9
C=CC(COC)[OH+]C=CCOC,O,875.2

### Cc1cnc(F)[nH]1

ion formed,atom,proton affinity (kJ/mol)
Cc1c[nH+]c(F)[nH]1,N,920.3

### NCc1ccc2nc(Cl)[nH]c2c1

ion formed,atom,proton affinity (kJ/mol)
NCc1ccc2[nH+]c(Cl)[nH]c2c1,N,944.7
[NH3+]Cc1ccc2nc(Cl)[nH]c2c1,N,921.3

### CS(=O)C(N)(O)Cc1ccncc1

ion formed,atom,proton affinity (kJ/mol)
CS(=O)C(N)(O)Cc1cc[nH+]cc1,N,949.6
CS(=[OH+])C(N)(O)Cc1ccncc1,O,907.2
CS(=O)C([NH3+])(O)Cc1ccncc1,N,882.4

### C=CCSc1nnsn1

ion formed,atom,proton affinity (kJ/mol)
C=CCSc1nsn[nH+]1,N,853.3
C=CCSc1nns[nH+]1,N,818.4
C=CCSc1n[nH+]sn1,N,809.3
C=CC[SH+]c1nnsn1,S,777.1

### N#CCS(=O)(=O)NCS

ion formed,atom,proton affinity (kJ/mol)
N#CCS(=O)(=O)NC[SH2+],S,776.9
N#CCS(=O)(=[OH+])NCS,O,765.3
[NH+]#CCS(=O)(=O)NCS,N,762.0

### C=CC=C(C(=O)C#N)c1ccc(N)cc1

ion formed,atom,proton affinity (kJ/mol)
C=CC=C(C(=O)C#N)c1ccc([NH3+])cc1,N,864.5
C=CC=C(C(=[OH+])C#N)c1ccc(N)cc1,O,851.8
C=CC=C(C(=O)C#[NH+])c1ccc(N)cc1,N,811.4

### C=Cc1cccc(C(=O)CS(C)(=O)=O)c1

ion formed,atom,proton affinity (kJ/mol)
C=Cc1cccc(C(=[OH+])CS(C)(=O)=O)c1,O,862.5